Enthalpies of isomers (computed, isolated molecules, 298.15 K)

C7H8O6 (±1 kJ/mol)

{"isomer": "CC(=O)O[C@H]1C[C@@H](C(=O)O)OC1=O", "relative_enthalpy_kj_per_mol": 3}
{"isomer": "CC(=O)O[C@H]1C[C@H](C(=O)O)OC1=O", "relative_enthalpy_kj_per_mol": 0}

C14H17N (±1 kJ/mol)

{"isomer": "NC/C=C/C=C\\C=C\\Cc1ccccc1", "relative_enthalpy_kj_per_mol": 5}
{"isomer": "NC/C=C/C=C\\C=C/Cc1ccccc1", "relative_enthalpy_kj_per_mol": 11}
{"isomer": "NC/C=C/C=C/C=C\\Cc1ccccc1", "relative_enthalpy_kj_per_mol": 5}
{"isomer": "NC/C=C/C=C/C=C/Cc1ccccc1", "relative_enthalpy_kj_per_mol": 0}

C17H24ClFOS2 (±1.3 kJ/mol)

{"isomer": "C[C@H](c1cccc(CCO)c1Cl)[C@@H](F)CSC1CCSCC1", "relative_enthalpy_kj_per_mol": 0}
{"isomer": "C[C@H](c1cccc(CCO)c1Cl)[C@H](F)CSC1CCSCC1", "relative_enthalpy_kj_per_mol": 14}

C4H8FNOS (±0.8 kJ/mol)

{"isomer": "C[S@](=O)[N@@]1C[C@@H]1CF", "relative_enthalpy_kj_per_mol": 3}
{"isomer": "C[S@](=O)[N@]1C[C@@H]1CF", "relative_enthalpy_kj_per_mol": 14}
{"isomer": "C[S@](=O)[N@@]1C[C@H]1CF", "relative_enthalpy_kj_per_mol": 12}
{"isomer": "C[S@](=O)[N@]1C[C@H]1CF", "relative_enthalpy_kj_per_mol": 0}

C5H10N2O2 (±0.8 kJ/mol)

{"isomer": "CN(C)C/C=C/[N+](=O)[O-]", "relative_enthalpy_kj_per_mol": 0}
{"isomer": "CN(C)C/C=C\\[N+](=O)[O-]", "relative_enthalpy_kj_per_mol": 8}

C13H13ClO2 (±3 kJ/mol)

{"isomer": "C#CC[C@H](Cc1ccc(Cl)cc1)OC(C)=O", "relative_enthalpy_kj_per_mol": 6}
{"isomer": "O=C(/C=C\\[C@H](O)c1ccc(Cl)cc1)C1CC1", "relative_enthalpy_kj_per_mol": 31}
{"isomer": "C=CCC(=O)/C=C/[C@H](O)c1ccc(Cl)cc1", "relative_enthalpy_kj_per_mol": 21}
{"isomer": "C=C(C)[C@H](O)/C=C/C(=O)c1ccc(Cl)cc1", "relative_enthalpy_kj_per_mol": 0}

C15H19Cl (±1.1 kJ/mol)

{"isomer": "CC(C)(C)[C@H]1C[C@H]1/C=C\\c1ccc(Cl)cc1", "relative_enthalpy_kj_per_mol": 16}
{"isomer": "CC(C)(C)[C@H]1C[C@@H]1/C=C/c1ccc(Cl)cc1", "relative_enthalpy_kj_per_mol": 0}
{"isomer": "CC(C)(C)[C@H]1C[C@@H]1/C=C\\c1ccc(Cl)cc1", "relative_enthalpy_kj_per_mol": 5}
{"isomer": "CC(C)(C)[C@H]1C[C@H]1/C=C/c1ccc(Cl)cc1", "relative_enthalpy_kj_per_mol": 13}

C13H11N3 (±3 kJ/mol)

{"isomer": "CC#Cc1nccc(-c2ccc(N)cc2)n1", "relative_enthalpy_kj_per_mol": 115}
{"isomer": "N#CCc1nccc(Cc2ccccc2)n1", "relative_enthalpy_kj_per_mol": 0}
{"isomer": "C#CCc1ccnc(-c2ccc(N)cc2)n1", "relative_enthalpy_kj_per_mol": 116}